## Reaction energies, computed (gas phase, 298.15 K, ±3 kJ/mol)

| reaction | heat of reaction (kJ/mol) | Gibbs energy of reaction (kJ/mol) | log10 K |
| --- | --- | --- | --- |
| COc1ccc(CO)o1 + ClCl -> COc1ccc(C(O)Cl)o1 + Cl | -133.0 | -129.8 | 22.7 |
| COc1ccc(CO)o1 + O[N+](=O)[O-] -> COc1oc(CO)cc1[N+](=O)[O-] + O | -110.7 | -105.9 | 18.6 |
| COc1ccc(O)o1 + ClCl -> COc1oc(O)cc1Cl + Cl | -98.7 | -97.2 | 17.0 |
| CS(=O)(=O)c1ccc(-c2ccccc2)o1 + ClCl -> O=S(=O)(CCl)c1ccc(-c2ccccc2)o1 + Cl | -95.8 | -92.7 | 16.2 |
| CS(=O)(=O)c1ccc(-c2ccccc2)o1 + O[N+](=O)[O-] -> CS(=O)(=O)c1cc([N+](=O)[O-])c(-c2ccccc2)o1 + O | -95.2 | -88.7 | 15.5 |
| CS(=O)(=O)c1ccc(C#N)o1 + O -> CS(=O)(=O)c1ccc(C(N)=O)o1 | -98.9 | -51.6 | 9.0 |
| CS(=O)(=O)c1ccc(C#N)o1 + ClCl -> N#Cc1ccc(S(=O)(=O)CCl)o1 + Cl | -93.7 | -91.0 | 15.9 |